# Proton affinities (calculated, isolated molecules, 298.15 K, machine-learned potential, ±0.02 eV)

## CN(C)CC(=O)CF

ion formed: atom | proton affinity (eV)
C[NH+](C)CC(=O)CF: N | 9.872

## OCC1CCCCC1O

OCC1CCCCC1[OH2+]: O | 9.105